Enthalpies of isomers of C12H10FNO4, calculated (gas phase, 298.15 K, ±0.8 kcal/mol)

isomer                                      ΔH relative to the lowest isomer listed (kcal/mol)
CC(=O)O[C@@H]1C(=O)NC(=O)[C@H]1c1ccc(F)cc1  0.0
CC#Cc1c(F)cc(O)c(C/C=N\O)c1C(=O)O           84.6